Isomers (calculated, gas phase, 298.15 K, machine-learned potential, ±0.9 kJ/mol):

C6H12OSi:

isomer: relative enthalpy (kJ/mol)
- CO/C=C\[C@@H]1C[C@@H]1[SiH3]: 5
- CO/C=C/[C@@H]1C[C@@H]1[SiH3]: 1
- CO/C=C\[C@@H]1C[C@H]1[SiH3]: 1
- CO/C=C/[C@@H]1C[C@H]1[SiH3]: 0

C12H13NO2:

- C=CO[C@@H](/C=C\C(C)=O)c1ccncc1: 0
- C=CO[C@@H](/C=C/C(C)=O)c1ccncc1: 0

C12H11FO3:

- O=C[C@@H](/C=C\CC(=O)O)c1ccc(F)cc1: 4
- O=C[C@@H](/C=C/CC(=O)O)c1ccc(F)cc1: 0

C7H8N2O:

- N/N=C/Oc1ccccc1: 20
- N/N=C\Oc1ccccc1: 0